## Calculated enthalpies of homolysis (isolated molecules, 298.15 K, some bonds left out, machine-learned potential, ±0.02 eV)

### NC(S)C(=O)OCS

bond: radicals formed | enthalpy of homolysis (eV)
- C-S: N[CH]C(=O)OCS + sulfanyl radical ([SH]) | 2.349
- C-N: amino radical ([NH2]) + O=C([CH]S)OCS | 3.087
- C-S: [CH2]OC(=O)C(N)S + sulfanyl radical ([SH]) | 3.240
- C-H: N[C](S)C(=O)OCS + hydrogen atom ([H]) | 3.462
- C-C: N[CH]S + O=[C]OCS | 3.584
- S-H: NC(S)C(=O)OC[S] + hydrogen atom ([H]) | 3.777
- S-H: NC([S])C(=O)OCS + hydrogen atom ([H]) | 3.794
- C-H: NC(S)C(=O)O[CH]S + hydrogen atom ([H]) | 4.166
- C-O: NC(S)[C]=O + [O]CS | 4.306
- N-H: [NH]C(S)C(=O)OCS + hydrogen atom ([H]) | 4.370

### CC(C)C(C)CCCN

- C-C: [CH2]CC(C)C(C)C + [CH2]N | 3.530
- C-C: isopropyl radical (C[CH]C) + C[CH]CCCN | 3.643
- C-N: [CH2]CCC(C)C(C)C + amino radical ([NH2]) | 3.692
- C-C: C[CH]C(C)C + [CH2]CCN | 3.716
- C-C: methyl radical ([CH3]) + C[CH]C(C)CCCN | 3.749
- C-C: CC(C)[CH]CCCN + methyl radical ([CH3]) | 3.755
- C-C: [CH2]C(C)C(C)C + [CH2]CN | 3.818
- C-H: CC(C)C(C)CC[CH]N + hydrogen atom ([H]) | 3.987
- C-H: C[C](C)C(C)CCCN + hydrogen atom ([H]) | 4.137
- C-H: C[C](CCCN)C(C)C + hydrogen atom ([H]) | 4.171
- C-H: CC(C)C(C)[CH]CCN + hydrogen atom ([H]) | 4.247
- C-H: CC(C)C(C)C[CH]CN + hydrogen atom ([H]) | 4.267
- N-H: CC(C)C(C)CCC[NH] + hydrogen atom ([H]) | 4.293
- C-H: [CH2]C(CCCN)C(C)C + hydrogen atom ([H]) | 4.364
- C-H: [CH2]C(C)C(C)CCCN + hydrogen atom ([H]) | 4.387

### CCC(=O)COC

- C-O: [CH2]C(=O)CC + methoxy radical (C[O]) | 3.403
- C-C: CC[C]=O + [CH2]OC | 3.426
- C-O: CCC(=O)C[O] + methyl radical ([CH3]) | 3.596
- C-C: methyl radical ([CH3]) + [CH2]C(=O)COC | 3.632
- C-C: ethyl radical ([CH2]C) + COC[C]=O | 3.638
- C-H: CCC(=O)[CH]OC + hydrogen atom ([H]) | 3.660
- C-H: C[CH]C(=O)COC + hydrogen atom ([H]) | 3.928
- C-H: [CH2]OCC(=O)CC + hydrogen atom ([H]) | 4.192
- C-H: [CH2]CC(=O)COC + hydrogen atom ([H]) | 4.405

### Nc1cnncc1CO

- C-O: [CH2]c1cnncc1N + hydroxyl radical ([OH]) | 3.607
- C-H: Nc1cnncc1[CH]O + hydrogen atom ([H]) | 3.671
- N-H: [NH]c1cnncc1CO + hydrogen atom ([H]) | 4.258
- C-C: Nc1[c]cnnc1 + [CH2]O | 4.389
- O-H: Nc1cnncc1C[O] + hydrogen atom ([H]) | 4.621
- C-H: Nc1[c]nncc1CO + hydrogen atom ([H]) | 4.662
- C-N: amino radical ([NH2]) + OCc1[c]cnnc1 | 4.691
- C-H: Nc1cnn[c]c1CO + hydrogen atom ([H]) | 4.699

### CSc1ncco1

- C-S: methyl radical ([CH3]) + [S]c1ncco1 | 2.975
- C-S: C[S] + [c]1ncco1 | 4.079
- C-H: [CH2]Sc1ncco1 + hydrogen atom ([H]) | 4.164
- C-H: CSc1n[c]co1 + hydrogen atom ([H]) | 5.159
- C-H: CSc1nc[c]o1 + hydrogen atom ([H]) | 5.277

### c1coc(C2CCN2)c1

- C-H: c1coc([C]2CCN2)c1 + hydrogen atom ([H]) | 3.543
- C-H: [CH]1CC(c2ccco2)N1 + hydrogen atom ([H]) | 4.099
- N-H: c1coc(C2CC[N]2)c1 + hydrogen atom ([H]) | 4.136
- C-H: [CH]1CNC1c1ccco1 + hydrogen atom ([H]) | 4.430
- C-C: [c]1ccco1 + [CH]1CCN1 | 4.727
- C-H: [c]1coc(C2CCN2)c1 + hydrogen atom ([H]) | 5.184
- C-H: [c]1ccc(C2CCN2)o1 + hydrogen atom ([H]) | 5.185
- C-H: [c]1ccoc1C1CCN1 + hydrogen atom ([H]) | 5.217